# Computed conformers (isolated molecules, atoms numbered as in the SMILES, hydrogens last, machine-learned potential, ±0.004 eV)

## C[Si](C)(C)c1cc(CCO)c2c(c1)CC2

conformer: shape | ΔE (eV)
1: C1-Si2-C5-C6 61°; C6-C7-C8-C9 -96°; C7-C8-C9-O10 62°; C8-C9-O10-H30 -56° | 0.000
2: C1-Si2-C5-C6 178°; C6-C7-C8-C9 -97°; C7-C8-C9-O10 -178°; C8-C9-O10-H30 -178° | 0.063
3: C1-Si2-C5-C6 -2°; C6-C7-C8-C9 92°; C7-C8-C9-O10 179°; C8-C9-O10-H30 179° | 0.065
4: C1-Si2-C5-C6 179°; C6-C7-C8-C9 95°; C7-C8-C9-O10 177°; C8-C9-O10-H30 63° | 0.065
5: C1-Si2-C5-C6 180°; C6-C7-C8-C9 95°; C7-C8-C9-O10 67°; C8-C9-O10-H30 -174° | 0.066

## C[Si](C)(C)c1cc(CCO)ccc1F

1: C1-Si2-C5-C6 118°; C6-C7-C8-C9 94°; C7-C8-C9-O10 -62°; C8-C9-O10-H29 59° | 0.000
2: C1-Si2-C5-C6 120°; C6-C7-C8-C9 85°; C7-C8-C9-O10 62°; C8-C9-O10-H29 -61° | 0.002
3: C1-Si2-C5-C6 -1°; C6-C7-C8-C9 88°; C7-C8-C9-O10 179°; C8-C9-O10-H29 179° | 0.050
4: C1-Si2-C5-C6 0°; C6-C7-C8-C9 93°; C7-C8-C9-O10 177°; C8-C9-O10-H29 65° | 0.056
5: C1-Si2-C5-C6 120°; C6-C7-C8-C9 -99°; C7-C8-C9-O10 -68°; C8-C9-O10-H29 173° | 0.058

## C[Si](C)(C)c1cc(CN)c(NC(=O)C2CCCCCCC2)cn1

1: C1-Si2-C5-C6 119°; C6-C7-C8-N9 125°; C7-C8-N9-H36 -180°; C7-C10-N11-C12 -165°; C10-N11-C12-O13 6°; hydrogen bond N11-H···N9 2.03 Å | 0.000
2: C1-Si2-C5-C6 -2°; C6-C7-C8-N9 -125°; C7-C8-N9-H36 180°; C7-C10-N11-C12 158°; C10-N11-C12-O13 0°; hydrogen bond N11-H···N9 2.04 Å | 0.020
3: C1-Si2-C5-C6 174°; C6-C7-C8-N9 -125°; C7-C8-N9-H36 62°; C7-C10-N11-C12 159°; C10-N11-C12-O13 0°; hydrogen bond N11-H···N9 2.04 Å | 0.035
4: C1-Si2-C5-C6 -3°; C6-C7-C8-N9 -125°; C7-C8-N9-H36 180°; C7-C10-N11-C12 153°; C10-N11-C12-O13 1°; hydrogen bond N11-H···N9 2.06 Å | 0.038
5: C1-Si2-C5-C6 121°; C6-C7-C8-N9 107°; C7-C8-N9-H36 51°; C7-C10-N11-C12 161°; C10-N11-C12-O13 1° | 0.214

## C[Si](C)(C)c1cc(CNc2ccccn2)ccc1CCO

1: C1-Si2-C5-C6 118°; C6-C7-C8-N9 -3°; C7-C8-N9-C10 72°; C8-N9-C10-C11 -164°; C17-C18-C19-C20 66° | 0.000
2: C1-Si2-C5-C6 112°; C6-C7-C8-N9 -59°; C7-C8-N9-C10 180°; C8-N9-C10-C11 167°; C17-C18-C19-C20 84° | 0.014
3: C1-Si2-C5-C6 -7°; C6-C7-C8-N9 120°; C7-C8-N9-C10 177°; C8-N9-C10-C11 167°; C17-C18-C19-C20 84° | 0.018
4: C1-Si2-C5-C6 110°; C6-C7-C8-N9 -14°; C7-C8-N9-C10 -78°; C8-N9-C10-C11 -176°; C17-C18-C19-C20 84° | 0.026
5: C1-Si2-C5-C6 -8°; C6-C7-C8-N9 113°; C7-C8-N9-C10 -177°; C8-N9-C10-C11 166°; C17-C18-C19-C20 80° | 0.034